## Computed proton affinities (isolated molecules, 298.15 K, machine-learned potential, ±2 kJ/mol)

### CC(=O)OCOCOCC(=O)O

ion formed	atom	proton affinity (kJ/mol)
CC(=O)OCOCOCC(O)=[OH+]	O	883
CC(=[OH+])OCOCOCC(=O)O	O	882
CC(=O)OC[OH+]COCC(=O)O	O	859
CC(=O)OCOC[OH+]CC(=O)O	O	857
CC(=O)[OH+]COCOCC(=O)O	O	827

### CC(=O)OCOCOCS(C)=O

ion formed	atom	proton affinity (kJ/mol)
CC(=O)OCOCOCS(C)=[OH+]	O	938

### CC(C)(C)COCOCC1CC1

ion formed	atom	proton affinity (kJ/mol)
CC(C)(C)COC[OH+]CC1CC1	O	841
CC(C)(C)C[OH+]COCC1CC1	O	841

### CC(C)(C)COCOCc1cccs1

ion formed	atom	proton affinity (kJ/mol)
CC(C)(C)C[OH+]COCc1cccs1	O	865
CC(C)(C)COC[OH+]Cc1cccs1	O	835

### CC(C)COCOCC(N)=O

ion formed	atom	proton affinity (kJ/mol)
CC(C)COCOCC(N)=[OH+]	O	913

### CC(C)COCOCC=O

ion formed	atom	proton affinity (kJ/mol)
CC(C)C[OH+]COCC=O	O	875
CC(C)COC[OH+]CC=O	O	824

### CC(C)COCOC[SiH3]

ion formed	atom	proton affinity (kJ/mol)
CC(C)C[OH+]COC[SiH3]	O	827
CC(C)COC[OH+]C[SiH3]	O	820

### CC(C)COCOCc1ccc(C#N)cc1

ion formed	atom	proton affinity (kJ/mol)
CC(C)C[OH+]COCc1ccc(C#N)cc1	O	827
CC(C)COCOCc1ccc(C#[NH+])cc1	N	826
CC(C)COC[OH+]Cc1ccc(C#N)cc1	O	794